Isomers, calculated (isolated molecules, 298.15 K):

C5H7FO5 (±0.5 kcal/mol)

isomer: relative enthalpy (kcal/mol)
CC(=O)O[C@@H](O)C(=O)OCF: 0.0
COC(=O)[C@@H](O)C(=O)OCF: 8.8

C8H11P (±0.4 kcal/mol)

C#C/C=C/C=C/P(C)C: 57.9
C[P@@H]Cc1ccccc1: 0.0
Cc1ccc(CP)cc1: 2.0

C9H16OSi (±0.2 kcal/mol)

C[Si](C)(C)[C@H]1C=C[C@H](O)C=C1: 0.0
C[Si](C)(C)[C@H]1C=C[C@@H](O)C=C1: 0.0

C16H31N5O (±0.3 kcal/mol)

NC[C@@H]1CN[C@H]2CCCN[C@]12NC(=O)NC1CCCCCC1: 1.4
NC[C@@H]1CN[C@@H]2CCCN[C@@]12NC(=O)NC1CCCCCC1: 4.3
NC[C@@H]1CN[C@H]2CCCN[C@@]12NC(=O)NC1CCCCCC1: 0.0
NC[C@@H]1CN[C@@H]2CCCN[C@]12NC(=O)NC1CCCCCC1: 4.6